## Conformers (computed, gas phase, atoms numbered as in the SMILES, hydrogens last, ±0.1 kcal/mol)

### COC/C=N/OC(=O)COC(F)(F)F

conformer,shape,energy above the lowest (kcal/mol)
1,C1-O2-C3-C4 74°; O2-C3-C4-N5 -120°; C4-N5-O6-C7 -178°; N5-O6-C7-O8 -179°; O6-C7-C9-O10 180°,0.00
2,C1-O2-C3-C4 73°; O2-C3-C4-N5 -124°; C4-N5-O6-C7 -180°; N5-O6-C7-O8 180°; O6-C7-C9-O10 178°,0.02
3,C1-O2-C3-C4 -176°; O2-C3-C4-N5 -129°; C4-N5-O6-C7 -179°; N5-O6-C7-O8 -180°; O6-C7-C9-O10 178°,0.08
4,C1-O2-C3-C4 75°; O2-C3-C4-N5 -122°; C4-N5-O6-C7 -171°; N5-O6-C7-O8 5°; O6-C7-C9-O10 -174°,0.29
5,C1-O2-C3-C4 -74°; O2-C3-C4-N5 123°; C4-N5-O6-C7 -175°; N5-O6-C7-O8 3°; O6-C7-C9-O10 -173°,0.38

### COC/C=N\OC(=O)COC(F)(F)F

conformer,shape,energy above the lowest (kcal/mol)
1,C1-O2-C3-C4 178°; O2-C3-C4-N5 -179°; C4-N5-O6-C7 179°; N5-O6-C7-O8 179°; O6-C7-C9-O10 -177°,0.00
2,C1-O2-C3-C4 77°; O2-C3-C4-N5 -172°; C4-N5-O6-C7 177°; N5-O6-C7-O8 179°; O6-C7-C9-O10 180°,1.06
3,C1-O2-C3-C4 -77°; O2-C3-C4-N5 173°; C4-N5-O6-C7 -180°; N5-O6-C7-O8 179°; O6-C7-C9-O10 179°,1.17
4,C1-O2-C3-C4 75°; O2-C3-C4-N5 -128°; C4-N5-O6-C7 171°; N5-O6-C7-O8 3°; O6-C7-C9-O10 18°,2.05

### N#Cc1cccc(OCc2nnon2)c1

conformer,shape,energy above the lowest (kcal/mol)
1,C6-C7-O8-C9 178°; C7-O8-C9-C10 -75°; O8-C9-C10-N11 -63°,0.00
2,C6-C7-O8-C9 -178°; C7-O8-C9-C10 178°; O8-C9-C10-N11 -71°,0.02
3,C6-C7-O8-C9 -1°; C7-O8-C9-C10 -75°; O8-C9-C10-N11 -61°,0.07
4,C6-C7-O8-C9 2°; C7-O8-C9-C10 178°; O8-C9-C10-N11 -71°,0.42

### Nc1ccc(O)nc1

conformer,shape,energy above the lowest (kcal/mol)
1,H9-N1-C2-C3 158°; C4-C5-O6-H13 180°,0.00
2,H9-N1-C2-C3 -160°; C4-C5-O6-H13 0°,4.89

14
Nc1ccc(O)nc1 conformer 1, 0.00 kcal/mol
N -1.1473 -0.1907 2.1714
C -0.4813 -0.1052 0.9390
C -0.8564 0.8358 -0.0255
C -0.1398 0.9368 -1.2004
C 0.9513 0.0847 -1.3740
O 1.6651 0.1726 -2.5221
N 1.3286 -0.8070 -0.4806
C 0.6214 -0.8977 0.6545
H -1.0373 -1.0852 2.6215
H -2.1239 0.0489 2.1148
H -1.7043 1.4842 0.1524
H -0.4000 1.6480 -1.9689
H 2.3644 -0.4854 -2.4499
H 0.9596 -1.6398 1.3679

14
Nc1ccc(O)nc1 conformer 2, 4.89 kcal/mol
N -2.0745 -1.3306 0.2804
C -0.8903 -0.5824 0.2072
C -0.4262 -0.0683 -1.0032
C 0.7796 0.6078 -1.0370
C 1.4994 0.7442 0.1517
O 2.6943 1.3925 0.2027
N 1.0821 0.2626 1.3047
C -0.0871 -0.3829 1.3251
H -2.4657 -1.3673 1.2080
H -2.7763 -1.0358 -0.3790
H -1.0021 -0.2003 -1.9096
H 1.1549 1.0179 -1.9647
H 2.9121 1.7080 -0.6764
H -0.4002 -0.7654 2.2901